# Computed isomers (gas phase, 298.15 K)

## C14H17NO2 (±1.1 kJ/mol)

isomer                               relative enthalpy (kJ/mol)
C=C[C@@H](OC/C=C\C(C)=O)c1ccc(N)cc1  7
C=C[C@@H](OC/C=C/C(C)=O)c1ccc(N)cc1  0

## C8H10O4 (±0.9 kJ/mol)

isomer                    relative enthalpy (kJ/mol)
C=CCCC(=O)/C=C(/O)C(=O)O  3
C=CCCC(=O)/C=C(\O)C(=O)O  0

## C5H5FN2O (±1.7 kJ/mol)

isomer                   relative enthalpy (kJ/mol)
Fc1cc([C@@H]2CO2)n[nH]1  204
O=Cc1cc(CF)[nH]n1        90
CC(=O)c1cc(F)[nH]n1      74
CC(=O)c1cc(F)n[nH]1      57
CC(=O)c1nc(F)c[nH]1      0

## C3H5FN2O2 (±0.8 kJ/mol)

isomer            relative enthalpy (kJ/mol)
NC(=O)/C(CF)=N/O  5
NC(=O)/C(CF)=N\O  0